Conformers, computed (gas phase, atoms numbered as in the SMILES, hydrogens last, ±0.004 eV)

C#Cc1cccc(NCSC)c1

conformer,shape,energy above the lowest (eV)
1,C6-C7-N8-C9 164°; C7-N8-C9-S10 -62°; N8-C9-S10-C11 -62°,0.000
2,C6-C7-N8-C9 -163°; C7-N8-C9-S10 175°; N8-C9-S10-C11 70°,0.015
3,C6-C7-N8-C9 -20°; C7-N8-C9-S10 -174°; N8-C9-S10-C11 -70°,0.020
4,C6-C7-N8-C9 18°; C7-N8-C9-S10 -84°; N8-C9-S10-C11 -59°,0.023
5,C6-C7-N8-C9 164°; C7-N8-C9-S10 84°; N8-C9-S10-C11 60°,0.027

C#Cc1cccc(NC[N+](=O)[O-])c1

conformer,shape,energy above the lowest (eV)
1,C6-C7-N8-C9 11°; C7-N8-C9-N10 66°; N8-C9-N10-O11 -153°,0.000
2,C6-C7-N8-C9 170°; C7-N8-C9-N10 -66°; N8-C9-N10-O11 -27°,0.002

C=CCNc1cccc(C(C)(C)C)c1

conformer,shape,energy above the lowest (eV)
1,C1-C2-C3-N4 -2°; C2-C3-N4-C5 -89°; C3-N4-C5-C6 -158°; C8-C9-C10-C11 -117°,0.000
2,C1-C2-C3-N4 -121°; C2-C3-N4-C5 176°; C3-N4-C5-C6 -164°; C8-C9-C10-C11 -119°,0.015
3,C1-C2-C3-N4 -2°; C2-C3-N4-C5 -89°; C3-N4-C5-C6 22°; C8-C9-C10-C11 179°,0.015
4,C1-C2-C3-N4 -1°; C2-C3-N4-C5 -70°; C3-N4-C5-C6 -16°; C8-C9-C10-C11 180°,0.019
5,C1-C2-C3-N4 -120°; C2-C3-N4-C5 177°; C3-N4-C5-C6 19°; C8-C9-C10-C11 0°,0.022

C=CCNc1cccc(C(C)C)c1

conformer,shape,energy above the lowest (eV)
1,C1-C2-C3-N4 2°; C2-C3-N4-C5 88°; C3-N4-C5-C6 160°; C8-C9-C10-C11 118°,0.000
2,C1-C2-C3-N4 -2°; C2-C3-N4-C5 -89°; C3-N4-C5-C6 -159°; C8-C9-C10-C11 -62°,0.013
3,C1-C2-C3-N4 119°; C2-C3-N4-C5 -178°; C3-N4-C5-C6 162°; C8-C9-C10-C11 116°,0.013
4,C1-C2-C3-N4 -120°; C2-C3-N4-C5 177°; C3-N4-C5-C6 18°; C8-C9-C10-C11 -61°,0.014
5,C1-C2-C3-N4 -2°; C2-C3-N4-C5 -89°; C3-N4-C5-C6 21°; C8-C9-C10-C11 116°,0.018

C=CCNc1cccc(C(F)(F)F)c1

conformer,shape,energy above the lowest (eV)
1,C1-C2-C3-N4 -3°; C2-C3-N4-C5 -87°; C3-N4-C5-C6 -161°; C8-C9-C10-F11 148°,0.000
2,C1-C2-C3-N4 -120°; C2-C3-N4-C5 178°; C3-N4-C5-C6 -166°; C8-C9-C10-F11 96°,0.005
3,C1-C2-C3-N4 -2°; C2-C3-N4-C5 -88°; C3-N4-C5-C6 20°; C8-C9-C10-F11 -155°,0.005
4,C1-C2-C3-N4 -120°; C2-C3-N4-C5 178°; C3-N4-C5-C6 -165°; C8-C9-C10-F11 148°,0.005
5,C1-C2-C3-N4 -120°; C2-C3-N4-C5 178°; C3-N4-C5-C6 18°; C8-C9-C10-F11 -150°,0.012

C=CCNc1cccc(C(N)=O)c1

conformer,shape,energy above the lowest (eV)
1,C1-C2-C3-N4 -120°; C2-C3-N4-C5 179°; C3-N4-C5-C6 -164°; C8-C9-C10-N11 -19°; C9-C10-N11-H23 -21°,0.000
2,C1-C2-C3-N4 -2°; C2-C3-N4-C5 -69°; C3-N4-C5-C6 -15°; C8-C9-C10-N11 -20°; C9-C10-N11-H23 -21°,0.001
3,C1-C2-C3-N4 -1°; C2-C3-N4-C5 -70°; C3-N4-C5-C6 168°; C8-C9-C10-N11 -18°; C9-C10-N11-H23 -21°,0.004
4,C1-C2-C3-N4 -1°; C2-C3-N4-C5 -70°; C3-N4-C5-C6 167°; C8-C9-C10-N11 20°; C9-C10-N11-H23 171°,0.005
5,C1-C2-C3-N4 -121°; C2-C3-N4-C5 178°; C3-N4-C5-C6 19°; C8-C9-C10-N11 19°; C9-C10-N11-H23 171°,0.007